Binding of pairs of molecules (calculated, isolated molecules, best geometry found, against the relaxed molecules far apart, from a machine-learned potential, ±0.004 eV)

pair: binding energy (eV), closest contact
C[Si](C)(C)CCl with Cc1ccccc1: 0.218, H···H 2.65 Å